## Reaction thermochemistry (calculated, gas phase, 298.15 K, machine-learned potential, ±0.5 kcal/mol)

reaction: type | ΔH (kcal/mol)
- FC(F)(F)C1(Cl)CN1 + Cl -> FC(F)(F)C1CN1 + ClCl: reverse of the chlorination of a saturated carbon | 26.2
- N#CC1NC1Cl + Cl -> N#CC1CN1 + ClCl: reverse of the chlorination of a saturated carbon | 27.4
- NC1NC1Cl + Cl -> NC1CN1 + ClCl: reverse of the chlorination of a saturated carbon | 29.9
- CC1CN1 + O=CO -> O=C(O)C1CN1 + C: reverse of the exchange of groups with methane | -10.1